# Bond lengths and angles (calculated, gas phase, atoms numbered as in the SMILES, hydrogens last)

## c1n[nH]cc1O[C@H]1CCC[C@H]2CNCN[C@@H]21

bond,length (Å)
C1:N2,1.330
N2:N3,1.343
N3:C4,1.352
C4:C5,1.379
C5-O6,1.365
O6-C7,1.432
C7-C8,1.522
C8-C9,1.526
C9-C10,1.524
C10-C11,1.522
C11-C12,1.526
C12-N13,1.459
N13-C14,1.455
C14-N15,1.456
N15-C16,1.459
C5:C1,1.410
C16-C7,1.522
C16-C11,1.535

angle,value (degrees)
N2-C1-C5,111.2
C1-N2-N3,104.4
N2-N3-C4,113.7
N3-C4-C5,105.5
C4-C5-O6,127.1
C4-C5-C1,105.3
O6-C5-C1,127.5
C5-O6-C7,116.0
O6-C7-C8,111.7
O6-C7-C16,113.6
C8-C7-C16,110.7
C7-C8-C9,111.5
C8-C9-C10,110.9
C9-C10-C11,110.7

## c1n[nH]cc1O[C@H]1CNC[C@@H]2NCCC[C@H]21

bond,length (Å)
C1:N2,1.329
N2:N3,1.336
N3:C4,1.361
C4:C5,1.380
C5-O6,1.354
O6-C7,1.431
C7-C8,1.528
C8-N9,1.455
N9-C10,1.458
C10-C11,1.523
C11-N12,1.457
N12-C13,1.461
C13-C14,1.520
C14-C15,1.525
C15-C16,1.523
C5:C1,1.409
C16-C7,1.521
C16-C11,1.527

angle,value (degrees)
N2-C1-C5,111.2
C1-N2-N3,104.7
N2-N3-C4,113.6
N3-C4-C5,105.2
C4-C5-O6,131.1
C4-C5-C1,105.3
O6-C5-C1,123.6
C5-O6-C7,115.8
O6-C7-C8,110.2
O6-C7-C16,107.6
C8-C7-C16,110.5
C7-C8-N9,113.6
C8-N9-C10,111.7
N9-C10-C11,113.3

## c1n[nH]cc1S[C@H]1CCCC[C@H]2OCC[C@@H]21

bond,length (Å)
C1:N2,1.326
N2:N3,1.347
N3:C4,1.348
C4:C5,1.381
C5-S6,1.746
S6-C7,1.833
C7-C8,1.528
C8-C9,1.530
C9-C10,1.529
C10-C11,1.526
C11-C12,1.517
C12-O13,1.432
O13-C14,1.426
C14-C15,1.516
C15-C16,1.526
C5:C1,1.415
C16-C7,1.526
C16-C12,1.532

angle,value (degrees)
N2-C1-C5,111.9
C1-N2-N3,104.2
N2-N3-C4,113.3
N3-C4-C5,106.4
C4-C5-S6,127.1
C4-C5-C1,104.2
S6-C5-C1,128.7
C5-S6-C7,101.3
S6-C7-C8,112.1
S6-C7-C16,105.1
C8-C7-C16,115.0
C7-C8-C9,115.7
C8-C9-C10,113.2
C9-C10-C11,115.8

## c1n[nH]cc1S[C@H]1CCCC[C@@H]2OCC[C@H]21

bond,length (Å)
C1:N2,1.326
N2:N3,1.347
N3:C4,1.348
C4:C5,1.381
C5-S6,1.747
S6-C7,1.839
C7-C8,1.526
C8-C9,1.530
C9-C10,1.534
C10-C11,1.535
C11-C12,1.513
C12-O13,1.420
O13-C14,1.420
C14-C15,1.529
C15-C16,1.544
C5:C1,1.415
C16-C7,1.528
C16-C12,1.539

angle,value (degrees)
N2-C1-C5,111.9
C1-N2-N3,104.3
N2-N3-C4,113.3
N3-C4-C5,106.4
C4-C5-S6,126.9
C4-C5-C1,104.2
S6-C5-C1,128.9
C5-S6-C7,99.6
S6-C7-C8,111.9
S6-C7-C16,109.6
C8-C7-C16,113.5
C7-C8-C9,116.7
C8-C9-C10,113.9
C9-C10-C11,116.1

## c1n[nH]cc1S[C@H]1CCCC[C@@H]2OCC[C@@H]21

bond,length (Å)
C1:N2,1.326
N2:N3,1.347
N3:C4,1.348
C4:C5,1.381
C5-S6,1.746
S6-C7,1.836
C7-C8,1.528
C8-C9,1.527
C9-C10,1.523
C10-C11,1.525
C11-C12,1.519
C12-O13,1.432
O13-C14,1.418
C14-C15,1.513
C15-C16,1.530
C5:C1,1.415
C16-C7,1.525
C16-C12,1.555

angle,value (degrees)
N2-C1-C5,111.9
C1-N2-N3,104.3
N2-N3-C4,113.3
N3-C4-C5,106.4
C4-C5-S6,127.2
C4-C5-C1,104.2
S6-C5-C1,128.6
C5-S6-C7,100.9
S6-C7-C8,111.5
S6-C7-C16,105.4
C8-C7-C16,113.9
C7-C8-C9,113.6
C8-C9-C10,115.5
C9-C10-C11,114.9

## c1nc(C[C@H](Cc2cnn[nH]2)NCc2snc3c2NCC3)ns1

bond,length (Å)
C1:N2,1.308
N2:C3,1.371
C3-C4,1.489
C4-C5,1.545
C5-C6,1.534
C6-C7,1.490
C7:C8,1.374
C8:N9,1.363
N9:N10,1.302
N10:N11,1.341
C5-N12,1.452
N12-C13,1.463
C13-C14,1.495
C14:S15,1.731
S15:N16,1.657
N16:C17,1.308
C17:C18,1.418
C18-N19,1.399
N19-C20,1.484
C20-C21,1.543
C3:N22,1.319
N22:S23,1.647
S23:C1,1.699
N11:C7,1.354
C18:C14,1.368
C21-C17,1.499

angle,value (degrees)
N2-C1-S23,112.5
C1-N2-C3,108.5
N2-C3-C4,119.4
N2-C3-N22,118.4
C4-C3-N22,122.1
C3-C4-C5,111.9
C4-C5-C6,112.0
C4-C5-N12,113.0
C6-C5-N12,109.5
C5-C6-C7,113.5
C6-C7-C8,133.6
C6-C7-N11,123.3
C8-C7-N11,103.1
C7-C8-N9,109.1